**Deprotonation enthalpies of CSCCCS, calculated (gas phase, 298.15 K, ±0.018 eV)**

ion formed,atom,deprotonation enthalpy (eV)
CSCCC[S-],S,15.141